## Computed reaction enthalpies from bond strengths (isolated molecules, 298.15 K, bond dissociation enthalpies in kJ/mol, ±2 kJ/mol)

COCN(C)C(=O)CF + hydrogen peroxide (OO) -> OCF + COCN(C)C(=O)O
Broken: C-C in COCN(C)C(=O)CF 347.2, O-O in hydrogen peroxide (OO) 209.5
Formed: C-O in OCF 431.5, C-O in COCN(C)C(=O)O 449.9
ΔH = 556.7 - 881.4 = -324.7 kJ/mol